## Acidities, calculated (isolated molecules, 298.15 K, from a machine-learned potential, ±0.5 kcal/mol)

### CC(=O)C=CN(C)C

ion formed: atom, deprotonation enthalpy (kcal/mol)
[CH2-]C(=O)C=CN(C)C: C, 370.9

### C#CC(C)CCO

C#CC(C)CC[O-]: O, 372.2
[C-]#CC(C)CCO: C, 372.5

### Nc1cc([N+](=O)[O-])on1

[NH-]c1cc([N+](=O)[O-])on1: N, 346.5

### N#CC1CCCC1N

N#C[C-]1CCCC1N: C, 370.7
N#CC1CCCC1[NH-]: N, 381.1

### CC(=O)Nc1cscn1

CC(=O)[N-]c1cscn1: N, 348.1
[CH2-]C(=O)Nc1cscn1: C, 367.1

### CC#CNC(=S)NC

CC#C[N-]C(=S)NC: N, 339.8
CC#CNC(=S)[N-]C: N, 345.1